Bonds broken and formed (computed, isolated molecules, 298.15 K, bond dissociation enthalpies in kJ/mol, ±2 kJ/mol)

OCc1cc(S)no1 + hydrogen sulfide (S) -> OCS + Sc1ccon1; broken C-C in OCc1cc(S)no1 443.1, S-H in hydrogen sulfide (S) 380.5; formed C-S in OCS 304.6, C-H in Sc1ccon1 495.8; ΔH 823.6 - 800.4 = 23.2 kJ/mol

OCc1cc(S)on1 + hydrogen bromide (Br) -> OCc1cc(Br)on1 + hydrogen sulfide (S); broken C-S in OCc1cc(S)on1 389.4, Br-H in hydrogen bromide (Br) 364.7; formed C-Br in OCc1cc(Br)on1 352.8, S-H in hydrogen sulfide (S) 380.5; ΔH 754.1 - 733.3 = 20.8 kJ/mol

Oc1cc(C2CC2)no1 + ammonia (N) -> hydroxylamine (NO) + c1cc(C2CC2)no1; broken O-C in Oc1cc(C2CC2)no1 493.9, N-H in ammonia (N) 448.6; formed O-N in hydroxylamine (NO) 265.9, C-H in c1cc(C2CC2)no1 494.3; ΔH 942.5 - 760.2 = 182.3 kJ/mol

Oc1cc(Cl)on1 + hydrogen chloride (Cl) -> Oc1noc(Cl)c1Cl + hydrogen ([H][H]); broken C-H in Oc1cc(Cl)on1 516.6, Cl-H in hydrogen chloride (Cl) 431.1; formed C-Cl in Oc1noc(Cl)c1Cl 424.0, H-H in hydrogen ([H][H]) 435.4; ΔH 947.7 - 859.4 = 88.3 kJ/mol